Bonds broken and formed, computed (isolated molecules, 298.15 K, bond dissociation enthalpies in kcal/mol, ±0.4 kcal/mol):

C#CC=COC + hydrogen bromide (Br) → bromoacetylene (C#CBr) + methyl vinyl ether (C=COC); broken C-C in C#CC=COC 139.7, Br-H in hydrogen bromide (Br) 87.2; formed C-Br in bromoacetylene (C#CBr) 95.3, C-H in methyl vinyl ether (C=COC) 112.9; ΔH 226.9 - 208.2 = 18.7 kcal/mol